Geometry, calculated (isolated molecules, Å, at the energy minimum):

36
C13H22S
C 2.262 -1.340 0.526
H 1.139 1.780 -0.157
H 1.761 -0.589 -2.180
H -0.612 -0.468 -3.682
H -3.479 1.436 0.567
C -2.589 1.132 1.119
H -1.560 -0.761 1.335
H 0.483 3.074 2.003
C -0.161 2.196 2.079
S -1.524 2.582 0.966
H 0.731 -2.372 -0.673
C -1.184 -0.072 -0.684
H 3.183 0.581 1.083
H 1.516 0.966 2.436
C -1.502 -1.087 -1.784
H -1.344 0.925 -1.108
C 0.647 0.939 1.772
H 0.044 -1.964 -3.056
H -2.464 -0.884 -2.255
C -0.320 -0.979 -2.766
C 0.804 -1.571 0.062
H -0.538 2.159 3.102
H -1.559 -2.089 -1.353
H 0.777 0.860 -2.348
H 2.968 -1.957 -0.026
C 0.765 -0.180 -2.013
H -2.888 1.019 2.162
H 3.021 0.331 -0.646
H 0.178 -1.865 0.906
H -2.951 -0.797 0.299
C -2.070 -0.201 0.553
C 0.345 -0.221 -0.530
H 2.370 -1.602 1.578
H 0.079 0.061 2.075
C 2.535 0.162 0.314
C 1.139 0.797 0.319
SMILES: C1C[C@@H]2CCSCC[C@@H]3CCC[C@@]23C1

19
C6H9ClO3
Cl -2.730 -2.544 -0.583
H -0.254 -1.862 1.346
C 0.641 1.333 0.412
C -1.806 -1.156 -1.340
H 1.683 2.625 1.755
H 1.452 3.284 0.116
O -0.281 1.513 -0.356
H -1.311 -0.466 1.167
C -0.453 -1.204 -0.645
H 0.918 0.178 2.190
H 2.661 2.015 0.432
H 1.732 -0.450 0.772
O 0.515 -1.520 -1.300
O -1.684 -1.290 -2.685
C 0.802 0.005 1.119
C -0.376 -0.909 0.830
C 1.671 2.390 0.691
H -0.805 -1.672 -2.836
H -2.376 -0.270 -1.085
SMILES: CC(=O)CCC(=O)[C@@H](O)Cl